## Computed conformers (isolated molecules, atoms numbered as in the SMILES, hydrogens last, ±0.4 kJ/mol)

### NS(=O)(=O)c1nc(C#CC(F)(F)F)oc1Br

{"conformer": "1", "shape": "H17-N1-S2-O3 179°; N1-S2-C5-N6 -49°", "relative_energy_kj_per_mol": 0.0}
{"conformer": "2", "shape": "H17-N1-S2-O3 -47°; N1-S2-C5-N6 -48°", "relative_energy_kj_per_mol": 0.0}
{"conformer": "3", "shape": "H17-N1-S2-O3 179°; N1-S2-C5-N6 -49°", "relative_energy_kj_per_mol": 0.0}
{"conformer": "4", "shape": "H17-N1-S2-O3 1°; N1-S2-C5-N6 59°", "relative_energy_kj_per_mol": 2.9}
{"conformer": "5", "shape": "H17-N1-S2-O3 137°; N1-S2-C5-N6 62°", "relative_energy_kj_per_mol": 2.9}

### C=C(C)C(=O)CCC(=O)O

{"conformer": "1", "shape": "C1-C2-C4-O5 -177°; C2-C4-C6-C7 175°; C4-C6-C7-C8 -67°; C6-C7-C8-O9 -19°; C7-C8-O10-H20 179°", "relative_energy_kj_per_mol": 0.0}
{"conformer": "2", "shape": "C1-C2-C4-O5 180°; C2-C4-C6-C7 -180°; C4-C6-C7-C8 -179°; C6-C7-C8-O9 0°; C7-C8-O10-H20 180°", "relative_energy_kj_per_mol": 2.6}
{"conformer": "3", "shape": "C1-C2-C4-O5 -180°; C2-C4-C6-C7 -179°; C4-C6-C7-C8 61°; C6-C7-C8-O9 -155°; C7-C8-O10-H20 179°", "relative_energy_kj_per_mol": 6.2}
{"conformer": "4", "shape": "C1-C2-C4-O5 -179°; C2-C4-C6-C7 -180°; C4-C6-C7-C8 178°; C6-C7-C8-O9 -78°; C7-C8-O10-H20 -178°", "relative_energy_kj_per_mol": 8.1}

### CC(=O)[C@@H]1Cc2cc3c(P(C)C)ccc(Cl)c3c(NO)c2[C@@H]1Br

{"conformer": "1", "shape": "C1-C2-C4-C5 -179°; C8-C9-P10-C11 -178°; C17-C18-N19-O20 152°; C18-N19-O20-H40 111°", "relative_energy_kj_per_mol": 0.0}
{"conformer": "2", "shape": "C1-C2-C4-C5 11°; C8-C9-P10-C11 78°; C17-C18-N19-O20 151°; C18-N19-O20-H40 112°", "relative_energy_kj_per_mol": 6.9}
{"conformer": "3", "shape": "C1-C2-C4-C5 10°; C8-C9-P10-C11 79°; C17-C18-N19-O20 -77°; C18-N19-O20-H40 -101°", "relative_energy_kj_per_mol": 8.3}
{"conformer": "4", "shape": "C1-C2-C4-C5 56°; C8-C9-P10-C11 179°; C17-C18-N19-O20 136°; C18-N19-O20-H40 118°", "relative_energy_kj_per_mol": 12.8}

### CN(c1ccccn1)[C@@]12CCC[C@@H]3CCC[C@@]31CCN2C(F)F

{"conformer": "1", "shape": "C1-N2-C3-C4 67°; C1-N2-C9-C10 -171°; C19-N20-C21-F22 -61°; N2 on C9 axial; N20 on C9 equatorial; C14 on C13 equatorial; C16 on C17 axial; C18 on C17 equatorial", "relative_energy_kj_per_mol": 0.0}
{"conformer": "2", "shape": "C1-N2-C3-C4 50°; C1-N2-C9-C10 58°; C19-N20-C21-F22 61°; N2 on C9 axial; N20 on C9 equatorial; C14 on C13 equatorial; C16 on C17 axial; C18 on C17 equatorial", "relative_energy_kj_per_mol": 1.6}
{"conformer": "3", "shape": "C1-N2-C3-C4 -105°; C1-N2-C9-C10 49°; C19-N20-C21-F22 -173°; N2 on C9 axial; N20 on C9 equatorial; C14 on C13 equatorial; C16 on C17 axial; C18 on C17 equatorial", "relative_energy_kj_per_mol": 8.7}
{"conformer": "4", "shape": "C1-N2-C3-C4 115°; C1-N2-C9-C10 41°; C19-N20-C21-F22 51°; N2 on C9 axial; N20 on C9 equatorial; C14 on C13 equatorial; C16 on C17 axial; C18 on C17 equatorial", "relative_energy_kj_per_mol": 12.9}

### C#C/C=N/CCF

{"conformer": "1", "shape": "C3-N4-C5-C6 111°; N4-C5-C6-F7 -69°", "relative_energy_kj_per_mol": 0.0}
{"conformer": "2", "shape": "C3-N4-C5-C6 179°; N4-C5-C6-F7 180°", "relative_energy_kj_per_mol": 9.0}

### C#C/C=N\CCF

{"conformer": "1", "shape": "C3-N4-C5-C6 -117°; N4-C5-C6-F7 69°", "relative_energy_kj_per_mol": 0.0}
{"conformer": "2", "shape": "C3-N4-C5-C6 180°; N4-C5-C6-F7 180°", "relative_energy_kj_per_mol": 2.3}